Enthalpies of homolysis of CC(=O)OCC(O)(O)CC#N (computed, isolated molecules, 298.15 K, ±0.5 kcal/mol)

bond: radicals formed; enthalpy of homolysis (kcal/mol)
C-C: [CH2]C(O)(O)COC(C)=O + [C]#N; 122.5
O-H: CC(=O)OCC([O])(O)CC#N + [H] (hydrogen atom); 111.0
C-H: CC(=O)O[CH]C(O)(O)CC#N + [H] (hydrogen atom); 102.0
C-O: C[C]=O (acetyl radical) + N#CCC(O)(O)C[O]; 101.8
C-H: [CH2]C(=O)OCC(O)(O)CC#N + [H] (hydrogen atom); 99.5
C-O: CC(=O)OC[C](O)CC#N + [OH] (hydroxyl radical); 97.9
C-C: [CH3] (methyl radical) + N#CCC(O)(O)CO[C]=O; 97.4
C-H: CC(=O)OCC(O)(O)[CH]C#N + [H] (hydrogen atom); 96.3
C-O: CC([O])=O + [CH2]C(O)(O)CC#N; 91.5
C-C: [CH2]OC(C)=O + N#CC[C](O)O; 89.7
C-C: CC(=O)OC[C](O)O + [CH2]C#N; 80.0